Calculated bond dissociation enthalpy by substituent (isolated molecules, 298.15 K, ±2 kJ/mol)

substituent      molecule                   product                       bond dissociation enthalpy (kJ/mol)
methyl           CCC(=O)N(C)CC(N)=O         CC[C]=O + C[N]CC(N)=O         377
H                CC(=O)N(C)CC(N)=O          C[C]=O + C[N]CC(N)=O          377
isopropyl        CC(C)CC(=O)N(C)CC(N)=O     CC(C)C[C]=O + C[N]CC(N)=O     377
ethyl            CCCC(=O)N(C)CC(N)=O        CCC[C]=O + C[N]CC(N)=O        377
methoxy          COCC(=O)N(C)CC(N)=O        COC[C]=O + C[N]CC(N)=O        377
trifluoromethyl  CN(CC(N)=O)C(=O)CC(F)(F)F  C[N]CC(N)=O + O=[C]CC(F)(F)F  379
fluoro           CN(CC(N)=O)C(=O)CF         C[N]CC(N)=O + O=[C]CF         379
phenyl           CN(CC(N)=O)C(=O)Cc1ccccc1  C[N]CC(N)=O + O=[C]Cc1ccccc1  381
aminomethyl      CN(CC(N)=O)C(=O)CCN        C[N]CC(N)=O + NCC[C]=O        382
formyl           CN(CC(N)=O)C(=O)CC=O       C[N]CC(N)=O + O=[C]CC=O       382
hydroxymethyl    CN(CC(N)=O)C(=O)CCO        C[N]CC(N)=O + O=[C]CCO        385
methoxycarbonyl  COC(=O)CC(=O)N(C)CC(N)=O   COC(=O)C[C]=O + C[N]CC(N)=O   387

substituent      molecule                  product                           bond dissociation enthalpy (kJ/mol)
acetamido        COC(=O)c1csc(NC(C)=O)n1   COC(=O)c1[c]sc(NC(C)=O)n1 + [H]   500
dimethylamino    COC(=O)c1csc(N(C)C)n1     COC(=O)c1[c]sc(N(C)C)n1 + [H]     500
methyl           COC(=O)c1csc(C)n1         COC(=O)c1[c]sc(C)n1 + [H]         501
vinyl            C=Cc1nc(C(=O)OC)cs1       C=Cc1nc(C(=O)OC)[c]s1 + [H]       501
ethyl            CCc1nc(C(=O)OC)cs1        CCc1nc(C(=O)OC)[c]s1 + [H]        501
cyclopropyl      COC(=O)c1csc(C2CC2)n1     COC(=O)c1[c]sc(C2CC2)n1 + [H]     501
carbamoyl        COC(=O)c1csc(C(N)=O)n1    COC(=O)c1[c]sc(C(N)=O)n1 + [H]    501
ethynyl          C#Cc1nc(C(=O)OC)cs1       C#Cc1nc(C(=O)OC)[c]s1 + [H]       501
hydroxy          COC(=O)c1csc(O)n1         COC(=O)c1[c]sc(O)n1 + [H]         502
methoxycarbonyl  COC(=O)c1csc(C(=O)OC)n1   COC(=O)c1[c]sc(C(=O)OC)n1 + [H]   502
trifluoromethyl  COC(=O)c1csc(C(F)(F)F)n1  COC(=O)c1[c]sc(C(F)(F)F)n1 + [H]  502
fluoro           COC(=O)c1csc(F)n1         COC(=O)c1[c]sc(F)n1 + [H]         503

substituent    molecule                        product                                 bond dissociation enthalpy (kJ/mol)
cyclopropyl    CC(C)c1c[nH]c2cc(C3CC3)ccc12    CC(C)c1c[nH]c2cc(C3CC3)c[c]c12 + [H]    468
methyl         Cc1ccc2c(C(C)C)c[nH]c2c1        Cc1c[c]c2c(C(C)C)c[nH]c2c1 + [H]        468
amino          CC(C)c1c[nH]c2cc(N)ccc12        CC(C)c1c[nH]c2cc(N)c[c]c12 + [H]        469
hydroxymethyl  CC(C)c1c[nH]c2cc(CO)ccc12       CC(C)c1c[nH]c2cc(CO)c[c]c12 + [H]       469
hydroxy        CC(C)c1c[nH]c2cc(O)ccc12        CC(C)c1c[nH]c2cc(O)c[c]c12 + [H]        469
carbamoyl      CC(C)c1c[nH]c2cc(C(N)=O)ccc12   CC(C)c1c[nH]c2cc(C(N)=O)c[c]c12 + [H]   470
chloro         CC(C)c1c[nH]c2cc(Cl)ccc12       CC(C)c1c[nH]c2cc(Cl)c[c]c12 + [H]       470
acetoxy        CC(=O)Oc1ccc2c(C(C)C)c[nH]c2c1  CC(=O)Oc1c[c]c2c(C(C)C)c[nH]c2c1 + [H]  470
fluoro         CC(C)c1c[nH]c2cc(F)ccc12        CC(C)c1c[nH]c2cc(F)c[c]c12 + [H]        470
aminomethyl    CC(C)c1c[nH]c2cc(CN)ccc12       CC(C)c1c[nH]c2cc(CN)c[c]c12 + [H]       471
cyano          CC(C)c1c[nH]c2cc(C#N)ccc12      CC(C)c1c[nH]c2cc(C#N)c[c]c12 + [H]      471
formyl         CC(C)c1c[nH]c2cc(C=O)ccc12      CC(C)c1c[nH]c2cc(C=O)c[c]c12 + [H]      473